## Reaction enthalpies from bond strengths, calculated (gas phase, 298.15 K, bond dissociation enthalpies in kcal/mol, ±0.5 kcal/mol)

N#CCSc1nnn[nH]1 + Cl → N#CC(Cl)Sc1nnn[nH]1 + [H][H]: ΔH 23.4 kcal/mol
  broken: C-H in N#CCSc1nnn[nH]1 88.2, Cl-H in Cl 103.0
  formed: C-Cl in N#CC(Cl)Sc1nnn[nH]1 63.7, H-H in [H][H] 104.1